Deprotonation enthalpies, calculated (isolated molecules, 298.15 K, ±0.02 eV)

CC(=O)CC1CC(=O)NC1=O:

{"ion_formed": "CC(=O)CC1CC(=O)[N-]C1=O", "atom": "N", "deprotonation_enthalpy_ev": 14.717}
{"ion_formed": "CC(=O)C[C-]1CC(=O)NC1=O", "atom": "C", "deprotonation_enthalpy_ev": 15.212}
{"ion_formed": "CC(=O)[CH-]C1CC(=O)NC1=O", "atom": "C", "deprotonation_enthalpy_ev": 15.303}
{"ion_formed": "[CH2-]C(=O)CC1CC(=O)NC1=O", "atom": "C", "deprotonation_enthalpy_ev": 15.388}
{"ion_formed": "CC(=O)CC1[CH-]C(=O)NC1=O", "atom": "C", "deprotonation_enthalpy_ev": 15.431}

CC(=O)NC1C(=O)NC(=O)C1S:

{"ion_formed": "CC(=O)NC1C(=O)NC(=O)C1[S-]", "atom": "S", "deprotonation_enthalpy_ev": 14.147}
{"ion_formed": "CC(=O)NC1C(=O)[N-]C(=O)C1S", "atom": "N", "deprotonation_enthalpy_ev": 14.281}
{"ion_formed": "CC(=O)[N-]C1C(=O)NC(=O)C1S", "atom": "N", "deprotonation_enthalpy_ev": 14.732}
{"ion_formed": "CC(=O)NC1C(=O)NC(=O)[C-]1S", "atom": "C", "deprotonation_enthalpy_ev": 14.761}
{"ion_formed": "CC(=O)N[C-]1C(=O)NC(=O)C1S", "atom": "C", "deprotonation_enthalpy_ev": 14.950}
{"ion_formed": "[CH2-]C(=O)NC1C(=O)NC(=O)C1S", "atom": "C", "deprotonation_enthalpy_ev": 15.629}

CC(=O)OC1C(=O)NC(=O)C1CF:

{"ion_formed": "CC(=O)OC1C(=O)[N-]C(=O)C1CF", "atom": "N", "deprotonation_enthalpy_ev": 14.438}
{"ion_formed": "CC(=O)OC1C(=O)NC(=O)[C-]1CF", "atom": "C", "deprotonation_enthalpy_ev": 14.820}
{"ion_formed": "CC(=O)O[C-]1C(=O)NC(=O)C1CF", "atom": "C", "deprotonation_enthalpy_ev": 15.318}
{"ion_formed": "[CH2-]C(=O)OC1C(=O)NC(=O)C1CF", "atom": "C", "deprotonation_enthalpy_ev": 15.378}